# Reaction enthalpies from bond strengths, computed (gas phase, 298.15 K, bond dissociation enthalpies in kcal/mol, from a machine-learned potential, ±0.5 kcal/mol)

OCC(Cl)CCS + C → CCCC(Cl)CO + S: ΔH -0.8 kcal/mol
  broken: C-S in OCC(Cl)CCS 75.3, C-H in C 104.7
  formed: C-C in CCCC(Cl)CO 89.9, S-H in S 90.9

OCCCCC(Cl)Cl + O → OCCCO + CC(Cl)Cl: ΔH 10.7 kcal/mol
  broken: C-C in OCCCCC(Cl)Cl 90.8, O-H in O 118.6
  formed: C-O in OCCCO 95.9, C-H in CC(Cl)Cl 102.8